## Calculated tautomeric equilibria (isolated molecules, 298.15 K, ±0.5 kcal/mol)

tautomer A	tautomer B	ΔH (A to B) (kcal/mol)	ΔG (A to B) (kcal/mol)	B at equilibrium (%)
CS(=O)(=O)C1CCN(N)C(=O)C1	CS(=O)(=O)C1C=C(O)N(N)CC1	17.5	18.6	<1
CS(=O)(=O)C1CCN(O)C(=O)C1	CS(=O)(=O)C1C=C(O)N(O)CC1	20.3	20.5	<1
CS(=O)(=O)C1CCN([N+](=O)[O-])C(=O)C1	CS(=O)(=O)C1C=C(O)N([N+](=O)[O-])CC1	12.2	12.6	<1